Enthalpies of homolysis, computed (isolated molecules, 298.15 K, some bonds left out, ±3 kJ/mol)

**O=S(=O)(Nc1cnnc(C(F)(F)F)c1)c1cc2ccccc2nn1**

| bond | radicals formed | enthalpy of homolysis (kJ/mol) |
| --- | --- | --- |
| N-S | O=[S](=O)c1cc2ccccc2nn1 + [NH]c1cnnc(C(F)(F)F)c1 | 284 |
| C-S | O=[S](=O)Nc1cnnc(C(F)(F)F)c1 + [c]1cc2ccccc2nn1 | 354 |
| N-H | O=S(=O)([N]c1cnnc(C(F)(F)F)c1)c1cc2ccccc2nn1 + hydrogen atom ([H]) | 416 |
| C-C | O=S(=O)(Nc1c[c]nnc1)c1cc2ccccc2nn1 + F[C](F)F | 436 |
| C-N | [NH]S(=O)(=O)c1cc2ccccc2nn1 + FC(F)(F)c1c[c]cnn1 | 444 |
| C-H | O=S(=O)(Nc1[c]nnc(C(F)(F)F)c1)c1cc2ccccc2nn1 + hydrogen atom ([H]) | 457 |
| C-H | O=S(=O)(Nc1cnnc(C(F)(F)F)c1)c1cc2cc[c]cc2nn1 + hydrogen atom ([H]) | 475 |
| C-H | O=S(=O)(Nc1cnnc(C(F)(F)F)c1)c1cc2c[c]ccc2nn1 + hydrogen atom ([H]) | 475 |
| C-H | O=S(=O)(Nc1cnnc(C(F)(F)F)c1)c1[c]c2ccccc2nn1 + hydrogen atom ([H]) | 477 |
| C-H | O=S(=O)(Nc1[c]c(C(F)(F)F)nnc1)c1cc2ccccc2nn1 + hydrogen atom ([H]) | 477 |
| C-H | O=S(=O)(Nc1cnnc(C(F)(F)F)c1)c1cc2[c]cccc2nn1 + hydrogen atom ([H]) | 477 |
| C-H | O=S(=O)(Nc1cnnc(C(F)(F)F)c1)c1cc2ccc[c]c2nn1 + hydrogen atom ([H]) | 485 |
| C-F | O=S(=O)(Nc1cnnc([C](F)F)c1)c1cc2ccccc2nn1 + fluorine atom ([F]) | 498 |

**O=S(=O)(Nc1cnoc1)c1ccc2scnc2c1**

| bond | radicals formed | enthalpy of homolysis (kJ/mol) |
| --- | --- | --- |
| N-S | O=[S](=O)c1ccc2scnc2c1 + [NH]c1cnoc1 | 255 |
| C-S | O=[S](=O)Nc1cnoc1 + [c]1ccc2scnc2c1 | 362 |
| N-H | O=S(=O)([N]c1cnoc1)c1ccc2scnc2c1 + hydrogen atom ([H]) | 372 |
| C-N | [NH]S(=O)(=O)c1ccc2scnc2c1 + [c]1cnoc1 | 456 |
| C-H | O=S(=O)(Nc1cnoc1)c1ccc2s[c]nc2c1 + hydrogen atom ([H]) | 464 |
| C-H | O=S(=O)(Nc1cnoc1)c1c[c]c2scnc2c1 + hydrogen atom ([H]) | 477 |
| C-H | O=S(=O)(Nc1cnoc1)c1[c]cc2scnc2c1 + hydrogen atom ([H]) | 481 |
| C-H | O=S(=O)(Nc1cnoc1)c1[c]c2ncsc2cc1 + hydrogen atom ([H]) | 487 |
| C-H | O=S(=O)(Nc1[c]noc1)c1ccc2scnc2c1 + hydrogen atom ([H]) | 492 |
| C-H | O=S(=O)(Nc1[c]onc1)c1ccc2scnc2c1 + hydrogen atom ([H]) | 500 |

**O=S(=O)(Nc1cnsn1)C1CCC2CCNCC2NC1**

| bond | radicals formed | enthalpy of homolysis (kJ/mol) |
| --- | --- | --- |
| N-S | O=[S](=O)C1CCC2CCNCC2NC1 + [NH]c1cnsn1 | 257 |
| C-S | O=[S](=O)Nc1cnsn1 + [CH]1CCC2CCNCC2NC1 | 312 |
| C-H | O=S(=O)(Nc1cnsn1)C1[CH]NC2CNCCC2CC1 + hydrogen atom ([H]) | 378 |
| C-H | O=S(=O)(Nc1cnsn1)C1CCC2C[CH]NCC2NC1 + hydrogen atom ([H]) | 385 |
| C-H | O=S(=O)(Nc1cnsn1)C1CCC2CCN[CH]C2NC1 + hydrogen atom ([H]) | 387 |
| C-H | O=S(=O)(Nc1cnsn1)[C]1CCC2CCNCC2NC1 + hydrogen atom ([H]) | 388 |
| C-H | O=S(=O)(Nc1cnsn1)C1CCC2CCNC[C]2NC1 + hydrogen atom ([H]) | 391 |
| N-H | O=S(=O)([N]c1cnsn1)C1CCC2CCNCC2NC1 + hydrogen atom ([H]) | 394 |
| C-H | O=S(=O)(Nc1cnsn1)C1[CH]CC2CCNCC2NC1 + hydrogen atom ([H]) | 394 |
| N-H | O=S(=O)(Nc1cnsn1)C1CCC2CCNCC2[N]C1 + hydrogen atom ([H]) | 398 |
| N-H | O=S(=O)(Nc1cnsn1)C1CCC2CC[N]CC2NC1 + hydrogen atom ([H]) | 400 |
| C-H | O=S(=O)(Nc1cnsn1)C1CC[C]2CCNCC2NC1 + hydrogen atom ([H]) | 408 |
| C-H | O=S(=O)(Nc1cnsn1)C1C[CH]C2CCNCC2NC1 + hydrogen atom ([H]) | 410 |
| C-H | O=S(=O)(Nc1cnsn1)C1CCC2[CH]CNCC2NC1 + hydrogen atom ([H]) | 423 |
| C-N | [NH]S(=O)(=O)C1CCC2CCNCC2NC1 + [c]1cnsn1 | 448 |
| C-H | O=S(=O)(Nc1[c]nsn1)C1CCC2CCNCC2NC1 + hydrogen atom ([H]) | 479 |

**O=S(=O)(Nc1cscc1NO)C1CCCC2CCCNC21**

| bond | radicals formed | enthalpy of homolysis (kJ/mol) |
| --- | --- | --- |
| N-O | [NH]c1cscc1NS(=O)(=O)C1CCCC2CCCNC21 + hydroxyl radical ([OH]) | 190 |
| N-S | O=[S](=O)C1CCCC2CCCNC21 + [NH]c1cscc1NO | 250 |
| O-H | [O]Nc1cscc1NS(=O)(=O)C1CCCC2CCCNC21 + hydrogen atom ([H]) | 309 |
| N-H | O=S(=O)(Nc1cscc1[N]O)C1CCCC2CCCNC21 + hydrogen atom ([H]) | 312 |
| C-S | O=[S](=O)Nc1cscc1NO + [CH]1CCCC2CCCNC12 | 332 |
| C-N | O=S(=O)(Nc1[c]csc1)C1CCCC2CCCNC21 + [NH]O | 365 |
| N-H | O=S(=O)(Nc1cscc1NO)C1CCCC2CCC[N]C21 + hydrogen atom ([H]) | 381 |
| N-H | O=S(=O)([N]c1cscc1NO)C1CCCC2CCCNC21 + hydrogen atom ([H]) | 385 |
| C-H | O=S(=O)(Nc1cscc1NO)C1CCCC2CC[CH]NC21 + hydrogen atom ([H]) | 388 |
| C-H | O=S(=O)(Nc1cscc1NO)C1CCCC2CCCN[C]21 + hydrogen atom ([H]) | 391 |
| C-H | O=S(=O)(Nc1cscc1NO)C1CCC[C]2CCCNC21 + hydrogen atom ([H]) | 410 |
| C-H | O=S(=O)(Nc1cscc1NO)C1CCCC2[CH]CCNC21 + hydrogen atom ([H]) | 415 |
| C-H | O=S(=O)(Nc1cscc1NO)C1C[CH]CC2CCCNC21 + hydrogen atom ([H]) | 416 |
| C-H | O=S(=O)(Nc1cscc1NO)C1[CH]CCC2CCCNC21 + hydrogen atom ([H]) | 416 |
| C-H | O=S(=O)(Nc1cscc1NO)C1CCCC2C[CH]CNC21 + hydrogen atom ([H]) | 416 |
| C-H | O=S(=O)(Nc1cscc1NO)C1CC[CH]C2CCCNC21 + hydrogen atom ([H]) | 417 |
| C-H | O=S(=O)(Nc1cscc1NO)[C]1CCCC2CCCNC12 + hydrogen atom ([H]) | 419 |
| C-N | [NH]S(=O)(=O)C1CCCC2CCCNC21 + ONc1[c]csc1 | 457 |
| C-H | O=S(=O)(Nc1cs[c]c1NO)C1CCCC2CCCNC21 + hydrogen atom ([H]) | 495 |
| C-H | O=S(=O)(Nc1[c]scc1NO)C1CCCC2CCCNC21 + hydrogen atom ([H]) | 503 |

**O=S(=O)(Nc1cscn1)c1nnno1**

| bond | radicals formed | enthalpy of homolysis (kJ/mol) |
| --- | --- | --- |
| N-S | O=[S](=O)c1nnno1 + [NH]c1cscn1 | 275 |
| N-H | O=S(=O)([N]c1cscn1)c1nnno1 + hydrogen atom ([H]) | 388 |
| C-N | [NH]S(=O)(=O)c1nnno1 + [c]1cscn1 | 463 |
| C-H | O=S(=O)(Nc1cs[c]n1)c1nnno1 + hydrogen atom ([H]) | 475 |
| C-H | O=S(=O)(Nc1[c]scn1)c1nnno1 + hydrogen atom ([H]) | 507 |

**O=S(=O)(Nc1nc[nH]n1)C1CCCCC1**

| bond | radicals formed | enthalpy of homolysis (kJ/mol) |
| --- | --- | --- |
| N-S | O=[S](=O)C1CCCCC1 + [NH]c1nc[nH]n1 | 268 |
| C-S | O=[S](=O)Nc1nc[nH]n1 + [CH]1CCCCC1 | 328 |
| N-H | O=S(=O)([N]c1nc[nH]n1)C1CCCCC1 + hydrogen atom ([H]) | 405 |
| C-H | O=S(=O)(Nc1nc[nH]n1)[C]1CCCCC1 + hydrogen atom ([H]) | 407 |
| N-H | O=S(=O)(NC1=N[N]C=N1)C1CCCCC1 + hydrogen atom ([H]) | 411 |
| C-H | O=S(=O)(Nc1nc[nH]n1)C1C[CH]CCC1 + hydrogen atom ([H]) | 416 |
| C-H | O=S(=O)(Nc1nc[nH]n1)C1CC[CH]CC1 + hydrogen atom ([H]) | 416 |
| C-H | O=S(=O)(Nc1nc[nH]n1)C1[CH]CCCC1 + hydrogen atom ([H]) | 417 |
| C-N | [NH]S(=O)(=O)C1CCCCC1 + [c]1nc[nH]n1 | 463 |
| C-H | O=S(=O)(Nc1n[c][nH]n1)C1CCCCC1 + hydrogen atom ([H]) | 497 |